## Geometry, computed (isolated molecules, Å, at the energy minimum)

42
C15H21N2O3P
H 2.319 -1.024 -3.214
H 0.152 -1.733 -3.624
C 0.206 -0.647 -3.604
N 1.434 -0.918 1.464
H -4.119 0.089 2.444
N 2.959 0.894 -1.605
H 1.724 -3.445 1.034
O 1.042 -1.121 -0.878
H -1.442 -1.798 -0.189
P -0.289 2.945 1.996
H -1.259 -1.024 1.404
H 3.216 0.022 -1.159
C 1.666 -0.180 -3.428
O 2.543 -0.503 1.191
C -1.836 3.783 1.479
H -1.023 0.866 -2.616
H -1.207 -3.967 0.967
C 0.826 -3.123 0.512
H -1.343 -0.758 -2.024
H -0.233 -0.284 -4.531
H 1.311 1.741 -2.516
C -0.561 -0.095 -2.386
H -1.047 2.390 4.211
C -2.165 1.105 2.987
C 0.635 -1.608 0.334
C 0.527 0.152 -1.342
H 2.925 1.587 -0.868
H -0.128 1.068 3.500
C 1.663 0.751 -2.214
C -0.528 -3.171 1.259
C 0.149 1.034 -0.246
C -0.847 -1.757 0.721
H -2.143 4.459 2.277
H 0.781 -3.590 -0.469
H -0.402 -3.171 2.337
H -2.635 3.074 1.271
C -0.925 1.788 3.309
O 0.932 -0.902 2.579
C -0.112 1.794 0.664
H 2.063 0.329 -4.303
C -3.206 0.573 2.686
H -1.625 4.375 0.591

Structure: C#CC[P@](C)C#C[C@@]1(OC2([N+](=O)[O-])CCC2)CCC[C@@H]1N